## Reaction thermochemistry (computed, gas phase, 298.15 K, from a machine-learned potential, ±0.6 kcal/mol)

reaction,type,ΔH (kcal/mol)
CC(CBr)CN(C)C + C -> CCCBr + CCN(C)C,exchange of groups with methane,5.2
CC(CBr)CN(C)C + Cl -> CC(CCl)CN(C)C + Br,exchange of bromine for chlorine,2.3
CC(CBr)C[N+](=O)[O-] + 3 [H][H] -> CC(CN)CBr + 2 O,reduction of the nitro group with hydrogen,-103.8
CC(CBr)C[N+](=O)[O-] + N -> CC(CN)C[N+](=O)[O-] + Br,exchange of bromine for amino,3.9